# Calculated bond dissociation enthalpies (isolated molecules, 298.15 K, machine-learned potential, ±0.02 eV)

## NCOCN

| bond | radicals formed | bond dissociation enthalpy (eV) |
| --- | --- | --- |
| C-O | [CH2]N + NC[O] | 3.591 |
| C-N | [NH2] + [CH2]OCN | 3.772 |
| C-H | N[CH]OCN + [H] | 4.120 |
| N-H | [NH]COCN + [H] | 4.404 |

## C=Cc1ccc2cccc(C)c2c1

| bond | radicals formed | bond dissociation enthalpy (eV) |
| --- | --- | --- |
| C-H | [CH2]c1cccc2ccc(C=C)cc12 + [H] | 3.846 |
| C-H | C=[C]c1ccc2cccc(C)c2c1 + [H] | 4.444 |
| C-C | C=Cc1ccc2ccc[c]c2c1 + [CH3] | 4.497 |
| C-H | [CH]=Cc1ccc2cccc(C)c2c1 + [H] | 4.810 |
| C-H | C=Cc1[c]cc2cccc(C)c2c1 + [H] | 4.867 |
| C-H | C=Cc1[c]c2c(C)cccc2cc1 + [H] | 4.880 |
| C-H | C=Cc1ccc2cc[c]c(C)c2c1 + [H] | 4.884 |
| C-H | C=Cc1ccc2c[c]cc(C)c2c1 + [H] | 4.886 |
| C-H | C=Cc1c[c]c2cccc(C)c2c1 + [H] | 4.893 |
| C-H | C=Cc1ccc2[c]ccc(C)c2c1 + [H] | 4.913 |
| C-C | [CH]=C + Cc1cccc2cc[c]cc12 | 5.052 |

## CC(=O)c1cncc(C(F)(F)F)c1

| bond | radicals formed | bond dissociation enthalpy (eV) |
| --- | --- | --- |
| C-C | [CH3] + O=[C]c1cncc(C(F)(F)F)c1 | 3.746 |
| C-H | [CH2]C(=O)c1cncc(C(F)(F)F)c1 + [H] | 4.190 |
| C-C | C[C]=O + FC(F)(F)c1c[c]cnc1 | 4.240 |
| C-H | CC(=O)c1[c]ncc(C(F)(F)F)c1 + [H] | 4.629 |
| C-H | CC(=O)c1cn[c]c(C(F)(F)F)c1 + [H] | 4.697 |
| C-C | CC(=O)c1c[c]cnc1 + F[C](F)F | 4.726 |
| C-H | CC(=O)c1[c]c(C(F)(F)F)cnc1 + [H] | 4.898 |
| C-F | CC(=O)c1cncc([C](F)F)c1 + [F] | 5.153 |

## CN(C)CNC(=O)CC=[N+]=[N-]

| bond | radicals formed | bond dissociation enthalpy (eV) |
| --- | --- | --- |
| C-C | CN(C)CN[C]=O + [CH2]C=[N+]=[N-] | 2.999 |
| C-H | CN(C)CNC(=O)[CH]C=[N+]=[N-] + [H] | 3.333 |
| C-N | C[N]C + [CH2]NC(=O)CC=[N+]=[N-] | 3.369 |
| C-N | [CH3] + C[N]CNC(=O)CC=[N+]=[N-] | 3.474 |
| C-C | [CH2]C(=O)NCN(C)C + [CH]=[N+]=[N-] | 3.597 |
| C-N | [CH2]N(C)C + [N-]=[N+]=CCC([NH])=O | 3.976 |
| C-H | [CH2]N(C)CNC(=O)CC=[N+]=[N-] + [H] | 3.986 |
| C-H | CN(C)[CH]NC(=O)CC=[N+]=[N-] + [H] | 4.019 |
| C-H | CN(C)CNC(=O)C[C]=[N+]=[N-] + [H] | 4.102 |
| C-N | CN(C)C[NH] + [N-]=[N+]=CC[C]=O | 4.252 |
| N-H | CN(C)C[N]C(=O)CC=[N+]=[N-] + [H] | 4.706 |

## Sc1nc2ccc(Cl)cc2[nH]1

| bond | radicals formed | bond dissociation enthalpy (eV) |
| --- | --- | --- |
| S-H | [S]c1nc2ccc(Cl)cc2[nH]1 + [H] | 3.425 |
| C-S | [SH] + Clc1ccc2n[c][nH]c2c1 | 3.988 |
| N-H | SC1=Nc2ccc(Cl)cc2[N]1 + [H] | 4.038 |
| C-Cl | Sc1nc2cc[c]cc2[nH]1 + [Cl] | 4.207 |
| C-H | Sc1nc2c[c]c(Cl)cc2[nH]1 + [H] | 4.978 |
| C-H | Sc1nc2[c]cc(Cl)cc2[nH]1 + [H] | 4.983 |
| C-H | Sc1nc2ccc(Cl)[c]c2[nH]1 + [H] | 5.003 |

## CCOC(=O)NCC=O

| bond | radicals formed | bond dissociation enthalpy (eV) |
| --- | --- | --- |
| C-C | [CH2]NC(=O)OCC + [CH]=O | 3.366 |
| C-H | CCOC(=O)N[CH]C=O + [H] | 3.435 |
| C-N | CCOC([NH])=O + [CH2]C=O | 3.873 |
| C-O | [CH2]C + [O]C(=O)NCC=O | 3.906 |
| C-C | [CH3] + [CH2]OC(=O)NCC=O | 3.910 |
| C-H | CCOC(=O)NC[C]=O + [H] | 3.931 |
| C-H | C[CH]OC(=O)NCC=O + [H] | 4.238 |
| C-O | CC[O] + O=[C]NCC=O | 4.333 |
| C-N | CCO[C]=O + [NH]CC=O | 4.416 |
| C-H | [CH2]COC(=O)NCC=O + [H] | 4.461 |
| N-H | CCOC(=O)[N]CC=O + [H] | 4.787 |

## CC(=O)NCC=CCC#N

| bond | radicals formed | bond dissociation enthalpy (eV) |
| --- | --- | --- |
| C-H | CC(=O)N[CH]C=CCC#N + [H] | 3.496 |
| C-N | CC([NH])=O + [CH2]C=CCC#N | 3.518 |
| C-H | CC(=O)NCC=C[CH]C#N + [H] | 3.540 |
| C-C | [CH3] + N#CCC=CCN[C]=O | 3.844 |
| C-C | [CH]=CCNC(C)=O + [CH2]C#N | 4.087 |
| C-C | [CH2]NC(C)=O + [CH]=CCC#N | 4.148 |
| C-N | C[C]=O + N#CCC=CC[NH] | 4.155 |
| C-H | [CH2]C(=O)NCC=CCC#N + [H] | 4.270 |
| C-C | [CH2]C=CCNC(C)=O + [C]#N | 4.602 |
| N-H | CC(=O)[N]CC=CCC#N + [H] | 4.691 |
| C-H | CC(=O)NC[C]=CCC#N + [H] | 4.724 |
| C-H | CC(=O)NCC=[C]CC#N + [H] | 4.763 |